## Acidities, calculated (isolated molecules, 298.15 K, ±0.02 eV)

### O=C(O)CN=C=S

ion formed        atom  deprotonation enthalpy (eV)
O=C([O-])CN=C=S   O     14.240
O=C(O)[CH-]N=C=S  C     14.781

### C=COC(=O)CC(F)F

ion formed           atom  deprotonation enthalpy (eV)
C=COC(=O)[CH-]C(F)F  C     14.975

### N#CN1CCC(CN)C1

ion formed          atom  deprotonation enthalpy (eV)
N#CN1CCC(C[NH-])C1  N     16.613